# Conformers of C[Si](C)(CO[C@H]1CO[C@@H]2NCS[C@H]21)c1cc(NO)nnc1F (computed, isolated molecules, atoms numbered as in the SMILES, hydrogens last, ±0.4 kJ/mol)

conformer,shape,energy above the lowest (kJ/mol)
1,C1-Si2-C4-O5 -177°; Si2-C4-O5-C6 179°; C4-O5-C6-C7 85°; C1-Si2-C14-C15 128°; C15-C16-N17-O18 -40°,0.0
2,C1-Si2-C4-O5 177°; Si2-C4-O5-C6 168°; C4-O5-C6-C7 164°; C1-Si2-C14-C15 123°; C15-C16-N17-O18 -40°,3.2
3,C1-Si2-C4-O5 59°; Si2-C4-O5-C6 167°; C4-O5-C6-C7 164°; C1-Si2-C14-C15 -1°; C15-C16-N17-O18 40°,5.6
4,C1-Si2-C4-O5 58°; Si2-C4-O5-C6 167°; C4-O5-C6-C7 86°; C1-Si2-C14-C15 -110°; C15-C16-N17-O18 -36°,7.5